Proton affinity by substituent (calculated, gas phase, 298.15 K, machine-learned potential, ±1.9 kJ/mol)

| substituent | molecule | product | proton affinity (kJ/mol) |
| --- | --- | --- | --- |
| mercapto | O=CCOC(=O)CS | O=CCOC(=[OH+])CS | 820.0 |
| 2-furyl | O=CCOC(=O)Cc1ccco1 | O=CCOC(=[OH+])Cc1ccco1 | 851.4 |
| cyano | N#CCC(=O)OCC=O | N#CCC(=[OH+])OCC=O | 780.6 |
| azidocarbonyl | [N-]=[N+]=NC(=O)CC(=O)OCC=O | [N-]=[N+]=NC(=O)CC(=[OH+])OCC=O | 864.5 |
| methoxycarbonyl | COC(=O)CC(=O)OCC=O | COC(=O)CC(=[OH+])OCC=O | 875.9 |
| isopropyl | CC(C)CC(=O)OCC=O | CC(C)CC(=[OH+])OCC=O | 835.4 |
| azido | [N-]=[N+]=NCC(=O)OCC=O | [N-]=[N+]=NCC(=[OH+])OCC=O | 821.2 |
| methyl | CCC(=O)OCC=O | CCC(=[OH+])OCC=O | 827.1 |
| acetoxy | CC(=O)OCC(=O)OCC=O | CC(=O)OCC(=[OH+])OCC=O | 850.2 |
| vinyl | C=CCC(=O)OCC=O | C=CCC(=[OH+])OCC=O | 839.6 |
| ethyl | CCCC(=O)OCC=O | CCCC(=[OH+])OCC=O | 830.9 |
| hydroxy | O=CCOC(=O)CO | O=CCOC(=[OH+])CO | 828.4 |